Conformers, computed (gas phase, atoms numbered as in the SMILES, hydrogens last, from a machine-learned potential, ±0.1 kcal/mol)

CC(=O)NC/C(O)=C/N(C)C:

conformer,shape,relative energy (kcal/mol)
1,C1-C2-N4-C5 -173°; C2-N4-C5-C6 94°; N4-C5-C6-O7 63°; C5-C6-O7-H18 -178°; C6-C8-N9-C10 117°,0.00
2,C1-C2-N4-C5 173°; C2-N4-C5-C6 -101°; N4-C5-C6-O7 -62°; C5-C6-O7-H18 179°; C6-C8-N9-C10 -119°,0.01
3,C1-C2-N4-C5 176°; C2-N4-C5-C6 -110°; N4-C5-C6-O7 -61°; C5-C6-O7-H18 179°; C6-C8-N9-C10 -118°,0.06
4,C1-C2-N4-C5 -179°; C2-N4-C5-C6 125°; N4-C5-C6-O7 58°; C5-C6-O7-H18 -180°; C6-C8-N9-C10 120°,0.14
5,C1-C2-N4-C5 -179°; C2-N4-C5-C6 -147°; N4-C5-C6-O7 -55°; C5-C6-O7-H18 180°; C6-C8-N9-C10 119°,0.21

CP(C)[C@@H]1CC[C@@H](NC(=O)CF)N[C@@H]2CCCC[C@@H]12:

conformer,shape,relative energy (kcal/mol)
1,C1-P2-C4-C5 -24°; C6-C7-N8-C9 -172°; C7-N8-C9-O10 0°; N8-C9-C11-F12 0°; N13 on C14 equatorial; C4 on C19 equatorial,0.00
2,C1-P2-C4-C5 42°; C6-C7-N8-C9 -156°; C7-N8-C9-O10 0°; N8-C9-C11-F12 1°; N13 on C14 equatorial; C4 on C19 equatorial,2.84
3,C1-P2-C4-C5 -62°; C6-C7-N8-C9 -156°; C7-N8-C9-O10 1°; N8-C9-C11-F12 2°; N13 on C14 equatorial; C4 on C19 equatorial,2.91
4,C1-P2-C4-C5 38°; C6-C7-N8-C9 -171°; C7-N8-C9-O10 -1°; N8-C9-C11-F12 0°,4.50
5,C1-P2-C4-C5 49°; C6-C7-N8-C9 -83°; C7-N8-C9-O10 -4°; N8-C9-C11-F12 -1°; N13 on C14 equatorial; C4 on C19 equatorial,6.03

CP(C)[C@@H]1CC[C@@H](NC(=O)CF)N[C@@H]2CCCC[C@H]12:

conformer,shape,relative energy (kcal/mol)
1,C1-P2-C4-C5 -160°; C6-C7-N8-C9 -169°; C7-N8-C9-O10 3°; N8-C9-C11-F12 3°; N13 on C14 axial; C4 on C19 equatorial,0.00
2,C1-P2-C4-C5 -168°; C6-C7-N8-C9 -81°; C7-N8-C9-O10 2°; N8-C9-C11-F12 0°; N13 on C14 axial; C4 on C19 equatorial,5.67
3,C1-P2-C4-C5 -75°; C6-C7-N8-C9 -161°; C7-N8-C9-O10 2°; N8-C9-C11-F12 1°,6.51
4,C1-P2-C4-C5 -54°; C6-C7-N8-C9 -172°; C7-N8-C9-O10 2°; N8-C9-C11-F12 1°,7.90
5,C1-P2-C4-C5 -63°; C6-C7-N8-C9 -80°; C7-N8-C9-O10 -1°; N8-C9-C11-F12 -1°,8.59

CP(C)[C@@H]1CC[C@@H](NC(=O)CF)N[C@H]2CCCC[C@H]21:

conformer,shape,relative energy (kcal/mol)
1,C1-P2-C4-C5 -60°; C6-C7-N8-C9 -167°; C7-N8-C9-O10 2°; N8-C9-C11-F12 2°; N13 on C14 axial; C4 on C19 equatorial,0.00
2,C1-P2-C4-C5 -171°; C6-C7-N8-C9 -168°; C7-N8-C9-O10 2°; N8-C9-C11-F12 2°; N13 on C14 axial; C4 on C19 equatorial,0.51
3,C1-P2-C4-C5 43°; C6-C7-N8-C9 -70°; C7-N8-C9-O10 8°; N8-C9-C11-F12 5°; N13 on C14 axial; C4 on C19 equatorial,2.48
4,C1-P2-C4-C5 -71°; C6-C7-N8-C9 72°; C7-N8-C9-O10 -5°; N8-C9-C11-F12 -2°; N13 on C14 axial; C4 on C19 equatorial; hydrogen bond N13-H···O10 2.26 Å,2.78
5,C1-P2-C4-C5 -60°; C6-C7-N8-C9 -76°; C7-N8-C9-O10 6°; N8-C9-C11-F12 1°; N13 on C14 equatorial; C4 on C19 axial,3.77